## Proton affinities, computed (gas phase, 298.15 K, from a machine-learned potential, ±0.5 kcal/mol)

### NC(=O)c1cc([N+](=O)[O-])on1

ion formed,atom,proton affinity (kcal/mol)
NC(=[OH+])c1cc([N+](=O)[O-])on1,O,193.1
NC(=O)c1cc([N+](=O)[O-])o[nH+]1,N,185.7

### NS(=O)(=O)c1ncn[nH]1

ion formed,atom,proton affinity (kcal/mol)
NS(=O)(=O)c1[nH]nc[nH+]1,N,208.0
NS(=O)(=O)c1nc[nH+][nH]1,N,198.4
NS(=O)(=[OH+])c1ncn[nH]1,O,183.2

### OC(Cc1ccccc1)c1ccc(F)cc1

ion formed,atom,proton affinity (kcal/mol)
[OH2+]C(Cc1ccccc1)c1ccc(F)cc1,O,198.1